## Conformers (computed, gas phase, atoms numbered as in the SMILES, hydrogens last, ±0.1 kcal/mol)

### CN(C)[C@@H]1C[C@H](CN)[C@H]1NN

| conformer | shape | ΔE (kcal/mol) |
| --- | --- | --- |
| 1 | C1-N2-C4-C5 -69°; C5-C6-C7-N8 -171°; C6-C7-N8-H24 175°; C6-C9-N10-N11 -74°; C9-N10-N11-H28 100° | 0.00 |
| 2 | C1-N2-C4-C5 -171°; C5-C6-C7-N8 -174°; C6-C7-N8-H24 -175°; C6-C9-N10-N11 -68°; C9-N10-N11-H28 85° | 0.23 |
| 3 | C1-N2-C4-C5 169°; C5-C6-C7-N8 65°; C6-C7-N8-H24 59°; C6-C9-N10-N11 -77°; C9-N10-N11-H28 85° | 0.65 |
| 4 | C1-N2-C4-C5 -70°; C5-C6-C7-N8 -60°; C6-C7-N8-H24 67°; C6-C9-N10-N11 -78°; C9-N10-N11-H28 88° | 1.00 |
| 5 | C1-N2-C4-C5 -66°; C5-C6-C7-N8 69°; C6-C7-N8-H24 66°; C6-C9-N10-N11 48°; C9-N10-N11-H28 86° | 1.00 |

### COC(=O)[C@@H](OCCO)[C@@]1(P(C)C)SCCC[C@@]1(N)P(C)C

| conformer | shape | ΔE (kcal/mol) |
| --- | --- | --- |
| 1 | C1-O2-C3-O4 -6°; O2-C3-C5-O6 127°; C3-C5-O6-C7 -66°; C5-O6-C7-C8 -163°; O6-C7-C8-O9 67°; C5 on C10 axial; P11 on C10 equatorial; N19 on C18 axial; P20 on C18 equatorial | 0.00 |
| 2 | C1-O2-C3-O4 -7°; O2-C3-C5-O6 126°; C3-C5-O6-C7 -66°; C5-O6-C7-C8 -163°; O6-C7-C8-O9 66° | 4.42 |
| 3 | C1-O2-C3-O4 -4°; O2-C3-C5-O6 146°; C3-C5-O6-C7 -83°; C5-O6-C7-C8 75°; O6-C7-C8-O9 57°; C5 on C10 equatorial; P11 on C10 axial; N19 on C18 equatorial; P20 on C18 axial; hydrogen bond O9-H···O4 2.08 Å; hydrogen bond N19-H···O6 2.06 Å | 7.90 |
| 4 | C1-O2-C3-O4 0°; O2-C3-C5-O6 -28°; C3-C5-O6-C7 -82°; C5-O6-C7-C8 81°; O6-C7-C8-O9 175°; C5 on C10 equatorial; P11 on C10 axial; N19 on C18 equatorial; P20 on C18 axial; hydrogen bond N19-H···O6 2.14 Å | 8.27 |
| 5 | C1-O2-C3-O4 -11°; O2-C3-C5-O6 164°; C3-C5-O6-C7 -85°; C5-O6-C7-C8 149°; O6-C7-C8-O9 -68°; hydrogen bond O9-H···O4 2.04 Å | 8.42 |